Computed electron affinities of radicals (isolated molecules, 298.15 K, ±0.019 eV):

radical: anion; electron affinity (eV)
- COC(=O)[CH]O[SiH3]: COC(=O)[CH-]O[SiH3]; 1.428
- COCCO[SiH2][O]: COCCO[SiH2][O-]; 3.385